Conformers (calculated, gas phase, atoms numbered as in the SMILES, hydrogens last, from a machine-learned potential, ±0.1 kcal/mol)

CC(=O)N(c1nnsn1)[C@@H](O)c1ccccc1

conformer: shape, relative energy (kcal/mol)
- 1: C1-C2-N4-C5 9°; C2-N4-C5-N6 -150°; C2-N4-C10-O11 106°; N4-C10-O11-H22 65°; N4-C10-C12-C13 -141°; hydrogen bond O11-H···N6 2.12 Å, 0.00
- 2: C1-C2-N4-C5 7°; C2-N4-C5-N6 39°; C2-N4-C10-O11 103°; N4-C10-O11-H22 65°; N4-C10-C12-C13 39°; hydrogen bond O11-H···N9 2.17 Å, 0.45
- 3: C1-C2-N4-C5 14°; C2-N4-C5-N6 -154°; C2-N4-C10-O11 -61°; N4-C10-O11-H22 63°; N4-C10-C12-C13 42°; hydrogen bond O11-H···O3 2.01 Å, 0.74
- 4: C1-C2-N4-C5 11°; C2-N4-C5-N6 31°; C2-N4-C10-O11 -61°; N4-C10-O11-H22 62°; N4-C10-C12-C13 -142°; hydrogen bond O11-H···O3 2.00 Å, 0.76

CC(=O)N(c1noc(C(F)(F)F)n1)[C@@](N)(C(C)=O)[C@@H](O)CO

- 1: C1-C2-N4-C5 11°; C2-N4-C5-N6 62°; O7-C8-C9-F10 -76°; C2-N4-C14-N15 -70°; N4-C14-N15-H26 46°; hydrogen bond O20-H···N15 2.08 Å; hydrogen bond O22-H···O20 2.20 Å, 0.00
- 2: C1-C2-N4-C5 17°; C2-N4-C5-N6 35°; O7-C8-C9-F10 -71°; C2-N4-C14-N15 -156°; N4-C14-N15-H26 166°; hydrogen bond N15-H···N13 2.21 Å; hydrogen bond O20-H···O18 2.15 Å, 2.74
- 3: C1-C2-N4-C5 -8°; C2-N4-C5-N6 54°; O7-C8-C9-F10 52°; C2-N4-C14-N15 72°; N4-C14-N15-H26 -154°; hydrogen bond O20-H···O3 1.75 Å, 3.44
- 4: C1-C2-N4-C5 -3°; C2-N4-C5-N6 -45°; O7-C8-C9-F10 81°; C2-N4-C14-N15 50°; N4-C14-N15-H26 -51°; hydrogen bond N15-H···O3 2.03 Å; hydrogen bond O20-H···N15 2.22 Å, 4.62
- 5: C1-C2-N4-C5 53°; C2-N4-C5-N6 179°; O7-C8-C9-F10 167°; C2-N4-C14-N15 125°; N4-C14-N15-H26 -176°; hydrogen bond N15-H···O22 2.11 Å; hydrogen bond N15-H···N6 2.13 Å; hydrogen bond O20-H···N15 2.10 Å, 7.51

CC(=O)N(c1noc(C(F)(F)F)n1)[C@@](N)(C(C)=O)[C@H](O)CO

- 1: C1-C2-N4-C5 11°; C2-N4-C5-N6 58°; O7-C8-C9-F10 136°; C2-N4-C14-N15 -166°; N4-C14-N15-H26 158°; hydrogen bond N15-H···O22 2.10 Å; hydrogen bond O20-H···O18 1.93 Å, 0.00
- 2: C1-C2-N4-C5 -16°; C2-N4-C5-N6 133°; O7-C8-C9-F10 -170°; C2-N4-C14-N15 -161°; N4-C14-N15-H26 -56°; hydrogen bond N15-H···O22 2.29 Å; hydrogen bond O20-H···N15 2.02 Å, 0.55
- 3: C1-C2-N4-C5 -12°; C2-N4-C5-N6 -111°; O7-C8-C9-F10 -56°; C2-N4-C14-N15 71°; N4-C14-N15-H26 -83°; hydrogen bond O20-H···O3 1.78 Å; hydrogen bond O22-H···O18 2.07 Å, 3.02
- 4: C1-C2-N4-C5 9°; C2-N4-C5-N6 44°; O7-C8-C9-F10 -171°; C2-N4-C14-N15 -156°; N4-C14-N15-H26 -83°; hydrogen bond O20-H···O22 2.04 Å; hydrogen bond O22-H···O18 1.83 Å, 3.19
- 5: C1-C2-N4-C5 39°; C2-N4-C5-N6 -9°; O7-C8-C9-F10 74°; C2-N4-C14-N15 24°; N4-C14-N15-H26 76°; hydrogen bond N15-H···O20 2.20 Å; hydrogen bond O20-H···O22 2.05 Å; hydrogen bond O22-H···O3 1.93 Å, 7.21

CC(=O)N1[C@@H](B(O)O)N[C@@H]2[C@H]1C[C@@H](Cl)C[C@@]2(N)F

- 1: C1-C2-N4-C5 169°; N4-C5-B6-O7 -63°; C5-B6-O7-H23 5°; C5-B6-O8-H24 -179°; C15-C16-N17-H33 63°; N9 on C10 axial; N4 on C11 equatorial; Cl14 on C13 axial; N17 on C16 equatorial; F18 on C16 axial; hydrogen bond O7-H···O3 1.81 Å, 0.00
- 2: C1-C2-N4-C5 167°; N4-C5-B6-O7 -64°; C5-B6-O7-H23 6°; C5-B6-O8-H24 -178°; C15-C16-N17-H33 177°; hydrogen bond O7-H···O3 1.80 Å; hydrogen bond N9-H···O8 2.24 Å, 1.42
- 3: C1-C2-N4-C5 -177°; N4-C5-B6-O7 -129°; C5-B6-O7-H23 18°; C5-B6-O8-H24 178°; C15-C16-N17-H33 64°; N9 on C10 axial; N4 on C11 equatorial; Cl14 on C13 axial; N17 on C16 equatorial; F18 on C16 axial, 4.72
- 4: C1-C2-N4-C5 175°; N4-C5-B6-O7 46°; C5-B6-O7-H23 -17°; C5-B6-O8-H24 -179°; C15-C16-N17-H33 54°, 6.80
- 5: C1-C2-N4-C5 1°; N4-C5-B6-O7 27°; C5-B6-O7-H23 175°; C5-B6-O8-H24 6°; C15-C16-N17-H33 168°; N9 on C10 axial; N4 on C11 equatorial; Cl14 on C13 axial; N17 on C16 equatorial; F18 on C16 axial, 10.10